Computed conformers (gas phase, atoms numbered as in the SMILES, hydrogens last, ±0.1 kcal/mol)

C=Cc1cc(NC(=O)N[C@H]2C[C@H]3CCO[C@H]32)ccc1Br

conformer	shape	energy above the lowest (kcal/mol)
1	C1-C2-C3-C4 -20°; C4-C5-N6-C7 3°; C5-N6-C7-O8 -3°; N6-C7-N9-C10 -174°; C7-N9-C10-C11 66°	0.00
2	C1-C2-C3-C4 -26°; C4-C5-N6-C7 22°; C5-N6-C7-O8 -6°; N6-C7-N9-C10 174°; C7-N9-C10-C11 95°	0.12
3	C1-C2-C3-C4 -23°; C4-C5-N6-C7 17°; C5-N6-C7-O8 -1°; N6-C7-N9-C10 171°; C7-N9-C10-C11 112°	0.21
4	C1-C2-C3-C4 -28°; C4-C5-N6-C7 167°; C5-N6-C7-O8 -2°; N6-C7-N9-C10 -39°; C7-N9-C10-C11 -40°; hydrogen bond N6-H···O15 1.82 Å	1.60
5	C1-C2-C3-C4 -22°; C4-C5-N6-C7 -12°; C5-N6-C7-O8 -1°; N6-C7-N9-C10 -41°; C7-N9-C10-C11 -41°; hydrogen bond N6-H···O15 1.82 Å	1.82

C=Cc1cc(NC(=O)N[C@H]2C[C@@H]3CCO[C@H]32)ccc1Br

conformer	shape	energy above the lowest (kcal/mol)
1	C1-C2-C3-C4 -24°; C4-C5-N6-C7 14°; C5-N6-C7-O8 1°; N6-C7-N9-C10 40°; C7-N9-C10-C11 -172°; hydrogen bond N6-H···O15 1.92 Å	0.00
2	C1-C2-C3-C4 -28°; C4-C5-N6-C7 -171°; C5-N6-C7-O8 2°; N6-C7-N9-C10 42°; C7-N9-C10-C11 -172°; hydrogen bond N6-H···O15 1.91 Å	0.14
3	C1-C2-C3-C4 27°; C4-C5-N6-C7 -173°; C5-N6-C7-O8 2°; N6-C7-N9-C10 41°; C7-N9-C10-C11 -172°; hydrogen bond N6-H···O15 1.91 Å	0.15
4	C1-C2-C3-C4 -29°; C4-C5-N6-C7 -179°; C5-N6-C7-O8 2°; N6-C7-N9-C10 171°; C7-N9-C10-C11 86°	2.67

CP(C)c1ccc2ccccc2c1OCc1ccccc1

conformer	shape	energy above the lowest (kcal/mol)
1	C1-P2-C4-C5 -8°; C12-C13-O14-C15 -86°; C13-O14-C15-C16 -176°; O14-C15-C16-C17 -107°	0.00
2	C1-P2-C4-C5 -110°; C12-C13-O14-C15 -87°; C13-O14-C15-C16 -179°; O14-C15-C16-C17 -103°	0.02
3	C1-P2-C4-C5 9°; C12-C13-O14-C15 100°; C13-O14-C15-C16 -71°; O14-C15-C16-C17 -87°	0.26
4	C1-P2-C4-C5 -51°; C12-C13-O14-C15 -77°; C13-O14-C15-C16 -65°; O14-C15-C16-C17 -83°	1.36

CO[C@H]1SCCN[C@H]2CCCC[C@H]12

conformer	shape	energy above the lowest (kcal/mol)
1	C1-O2-C3-S4 69°	0.00
2	C1-O2-C3-S4 69°	0.85
3	C1-O2-C3-S4 -66°	2.61
4	C1-O2-C3-S4 140°	3.20
5	C1-O2-C3-S4 -65°	3.64

CO[C@H]1SCCN[C@H]2CCCC[C@@H]12

conformer	shape	energy above the lowest (kcal/mol)
1	C1-O2-C3-S4 74°; N7 on C8 axial; C3 on C13 equatorial	0.00
2	C1-O2-C3-S4 67°; N7 on C8 axial; C3 on C13 equatorial	1.70
3	C1-O2-C3-S4 74°; N7 on C8 equatorial; C3 on C13 axial	2.86
4	C1-O2-C3-S4 73°; N7 on C8 equatorial; C3 on C13 axial	4.01
5	C1-O2-C3-S4 -29°; N7 on C8 axial; C3 on C13 equatorial	5.21

CC(C)COCS

conformer	shape	energy above the lowest (kcal/mol)
1	C1-C2-C4-O5 175°; C2-C4-O5-C6 178°; C4-O5-C6-S7 -72°; O5-C6-S7-H19 -69°	0.00
2	C1-C2-C4-O5 178°; C2-C4-O5-C6 -175°; C4-O5-C6-S7 74°; O5-C6-S7-H19 68°	0.08
3	C1-C2-C4-O5 -61°; C2-C4-O5-C6 -173°; C4-O5-C6-S7 74°; O5-C6-S7-H19 70°	0.36
4	C1-C2-C4-O5 -63°; C2-C4-O5-C6 178°; C4-O5-C6-S7 71°; O5-C6-S7-H19 -87°	0.93
5	C1-C2-C4-O5 60°; C2-C4-O5-C6 81°; C4-O5-C6-S7 72°; O5-C6-S7-H19 66°	1.08